**Geometry (computed, isolated molecules, Å, at the energy minimum)**

30
C13H15ClO
H -2.4793 0.8968 -0.3296
C -0.4515 -0.2916 1.4826
H -3.4341 3.0394 -1.0854
O 2.6015 -1.8295 -0.6799
H 1.5928 -4.6618 -0.3320
Cl -2.2190 5.5439 -1.6306
H 1.2163 0.4656 0.3723
H 0.6232 -0.7163 -1.6636
C -1.8247 1.7469 -0.4713
C 2.0869 -3.9321 0.3113
C -0.0158 -0.8340 -0.7912
H -1.5394 -0.3250 1.3913
H 3.1596 -4.0961 0.2894
C 0.3249 -2.0965 0.0079
H -0.5291 -2.4166 2.0264
C -1.5421 4.0436 -1.0893
C 1.7595 -2.5464 -0.1841
H -0.2118 0.2779 2.3794
H -0.3258 -2.9313 -0.2569
H 1.0784 -1.7121 2.0302
H 1.4182 2.6596 -0.2577
C 0.1189 -1.7121 1.5090
C -0.1785 3.9508 -0.8585
C -0.4545 1.6205 -0.2307
C 0.1454 0.3149 0.2104
H -1.0543 -0.8756 -1.1248
H 0.4549 4.8111 -1.0156
C 0.3530 2.7383 -0.4310
C -2.3745 2.9481 -0.8982
H 1.7009 -4.0805 1.3200

Structure: CC(=O)[C@H]1CC[C@H](c2ccc(Cl)cc2)C1

30
C13H16O
C 2.6832 0.0422 -0.2532
C -0.6686 -0.7552 -1.5197
H -0.7725 -1.7919 -1.1918
C 1.4762 -0.6392 -0.1059
C 3.8891 -0.5442 0.1201
C 3.9040 -1.8285 0.6492
C -0.8099 0.2050 0.6503
C 2.7061 -2.5207 0.8012
C -2.3059 2.0589 -0.0404
H 4.8133 0.0028 -0.0024
O -1.9201 2.7604 -0.9502
C -2.9325 2.6471 1.1986
C -2.0210 -0.0352 -1.4775
H -0.9112 -0.7305 1.2032
C -2.1483 0.5492 -0.0546
C 1.5055 -1.9305 0.4270
H 4.8381 -2.2875 0.9401
H -2.9828 0.1176 0.4990
H -4.0000 2.4206 1.1904
H -2.8511 -0.6967 -1.7172
H -0.2229 -0.7661 -2.5131
H -2.5153 2.1944 2.0975
H 2.7082 -3.5213 1.2105
H -2.7924 3.7233 1.2156
C 0.1800 0.0123 -0.5032
H 0.5827 -2.4831 0.5506
H 0.4020 0.9966 -0.9253
H -2.0265 0.7878 -2.1906
H -0.4841 0.9691 1.3573
H 2.6768 1.0432 -0.6654

Structure: CC(=O)[C@H]1CC[C@H](c2ccccc2)C1

30
C13H16O
C -2.9872 -2.2521 1.8474
O -0.7231 -2.2022 1.1215
C -1.8975 0.7763 1.1883
H -3.6862 -2.7120 1.1470
C 3.3409 -0.5056 -0.7302
H -0.5297 1.8492 -0.9372
H -3.5262 -1.4590 2.3645
C -1.0799 -0.2387 -0.8806
H -0.4929 -1.1445 -1.0173
H 0.1729 0.3278 1.5874
C 1.2832 0.7651 -0.8311
C -1.8231 -1.6932 1.0696
H -0.1325 2.0599 1.4266
C 3.9876 0.4568 -1.5016
H 3.7764 2.3254 -2.5352
H -2.2104 0.5864 2.2156
C 1.9407 1.7218 -1.6012
H -1.5809 -0.0196 -1.8222
C -0.1643 0.9371 -0.4580
C -2.0980 -0.4438 0.2556
H -2.6417 -2.9990 2.5551
H -3.1275 -0.4891 -0.1015
C -0.4111 1.0766 1.0497
H 1.3961 2.5932 -1.9424
H 1.5038 -1.1094 0.1983
C 3.2837 1.5719 -1.9365
C 2.0014 -0.3535 -0.3971
H -2.4875 1.6139 0.8131
H 3.8831 -1.3760 -0.3876
H 5.0301 0.3364 -1.7604

Structure: CC(=O)[C@H]1CC[C@@H](c2ccccc2)C1

27
C8H15BO3
H -0.7212 -1.1389 0.4371
H -0.2974 -0.9624 -1.2503
C 0.0403 0.8444 -0.0900
B 1.9017 -2.3283 -0.8965
C -2.4725 1.2252 -0.1576
H -4.5734 1.6226 -0.1096
H 1.2807 -3.8408 0.1706
C 1.3521 1.1387 0.6385
H -3.9430 0.7608 1.3075
O 2.4891 -1.9792 -2.0748
H 2.5770 0.3307 -0.9399
H 0.0936 1.2817 -1.0886
H 1.4373 -1.5806 1.1237
C -3.7428 1.5543 0.5857
H -3.6384 2.4820 1.1471
H 2.6646 -2.7472 -2.6229
H 1.2213 0.9889 1.7151
H -1.2996 0.9605 1.6008
O 1.6938 -3.6652 -0.6741
C 1.4494 -1.1978 0.0975
O -2.4903 0.8312 -1.3029
H 3.2186 -0.0227 0.6622
C 2.2997 0.0812 0.0859
H -1.0679 2.4850 0.7838
H 1.6971 2.1614 0.4838
C 0.0109 -0.6946 -0.2407
C -1.1806 1.4091 0.6085

Structure: CC(=O)C[C@H]1CC[C@H](B(O)O)C1

27
C8H15BO3
H -0.7732 1.5715 2.4891
O 0.5492 -2.1441 3.0475
H -0.6097 1.3409 -2.3950
H 1.7811 0.2326 1.7047
H -0.0154 -0.8345 4.9275
C -0.5770 -1.0437 -3.9348
C 0.2432 -0.5200 0.4433
C -0.4975 0.4127 -1.8238
H 0.7760 2.2663 2.0869
H 0.8988 -1.3165 0.0908
H -0.7713 -0.9271 0.5329
H 0.0718 -1.5974 -4.6060
H -1.3903 -1.6899 -3.6020
H -0.2122 2.7624 -0.0241
O 0.0916 -0.1861 4.2278
H 1.2511 0.9482 -0.7256
C 0.6935 0.1044 1.7748
H -1.0289 -0.1998 -4.4554
O 1.3263 -0.9711 -2.5106
H -1.5265 1.6402 0.2871
H 0.7743 -2.4964 2.1864
C 0.2158 0.6698 -0.5125
C -0.4412 1.7603 0.3376
C 0.2027 -0.5754 -2.7325
C 0.0504 1.5154 1.7798
H -1.5172 0.0558 -1.6441
B 0.4347 -0.7782 3.0500

Structure: CC(=O)C[C@H]1CC[C@@H](B(O)O)C1

26
C9H14F2O
H -3.5557 2.2588 -1.2498
H -1.8001 0.3263 -1.5050
C 1.6834 -0.5230 1.2483
C 2.4141 -2.3065 -0.3665
C -1.4338 0.6788 -0.5343
C 0.4616 0.3874 1.1651
H 1.9983 -0.7476 2.2643
C -1.5161 2.1912 -0.5643
C 1.2778 -1.7908 0.4682
H -0.3009 0.0625 1.8805
H 2.5262 -0.0375 0.7500
F 2.0595 -3.4577 -1.0028
H 0.6541 0.6263 -0.9434
H -0.8377 -1.8519 -0.0134
O -0.5246 2.8866 -0.5936
H -2.1496 0.3026 0.2041
H 0.6892 1.4332 1.3586
H 0.1709 -1.6951 -1.4369
H 1.0087 -2.5981 1.1495
C 0.0663 -1.3778 -0.3990
F 3.4811 -2.6107 0.4228
H -2.8527 3.8404 -0.8072
C -0.0446 0.1439 -0.2547
H 2.7530 -1.5987 -1.1253
C -2.9008 2.7856 -0.5565
H -3.3274 2.6718 0.4412

Structure: CC(=O)C[C@H]1CC[C@H](C(F)F)C1